Conformers of O=C(O)[C@@H]1O[C@@H]1O (calculated, gas phase, atoms numbered as in the SMILES, hydrogens last, ±0.4 kJ/mol)

| conformer | shape | relative energy (kJ/mol) |
| --- | --- | --- |
| 1 | O1-C2-O3-H8 1°; O1-C2-C4-O5 35°; O5-C6-O7-H11 -46°; hydrogen bond O7-H···O1 1.96 Å | 0.0 |
| 2 | O1-C2-O3-H8 0°; O1-C2-C4-O5 -152°; O5-C6-O7-H11 -43° | 8.7 |
| 3 | O1-C2-O3-H8 -180°; O1-C2-C4-O5 -175°; O5-C6-O7-H11 94°; hydrogen bond O3-H···O5 2.08 Å | 18.1 |
| 4 | O1-C2-O3-H8 -178°; O1-C2-C4-O5 -176°; O5-C6-O7-H11 -166°; hydrogen bond O3-H···O5 2.10 Å | 23.5 |